Electron affinities of radicals, computed (isolated molecules, 298.15 K, ±1.9 kJ/mol):

radical: anion; electron affinity (kJ/mol)
[NH]CCC=CCN: [NH-]CCC=CCN; 85
[NH]CC=CCCN: [NH-]CC=CCCN; 97
CS[C](C)C#N: CS[C-](C)C#N; 151
CC(=O)NC[C](N)C=O: CC(=O)NC[C-](N)C=O; 156
COC(=O)[CH]OCO: COC(=O)[CH-]OCO; 164
CC(=O)NCC([NH])C=O: CC(=O)NCC([NH-])C=O; 179
C#CC1CC[CH]C1=O: C#CC1CC[CH-]C1=O; 184
[CH2]C(=O)NCC(N)C=O: [CH2-]C(=O)NCC(N)C=O; 184
C#C[C]1CCCC1=O: C#C[C-]1CCCC1=O; 191
CC(=O)[C](O)S(C)(=O)=O: CC(=O)[C-](O)S(C)(=O)=O; 244
COC(=O)COC[O]: COC(=O)COC[O-]; 244
[CH2]S(=O)(=O)C(O)C(C)=O: [CH2-]S(=O)(=O)C(O)C(C)=O; 266
[CH2]C(=O)C(O)S(C)(=O)=O: [CH2-]C(=O)C(O)S(C)(=O)=O; 282
[C]#CCCCOOC: [C-]#CCCCOOC; 301
CC(=O)[N]CC(N)C=O: CC(=O)[N-]CC(N)C=O; 302
[C]#CCC#CCCl: [C-]#CCC#CCCl; 308
[C]#CC1CCCC1=O: [C-]#CC1CCCC1=O; 313